# Reaction energies (computed, isolated molecules, 298.15 K, ±2 kJ/mol)

{"reaction": "O=C(O)CCCCl + chlorine (ClCl) = O=C(O)CC(Cl)CCl + hydrogen chloride (Cl)", "reaction_enthalpy_kj_per_mol": -118.9, "gibbs_energy_of_reaction_kj_per_mol": -116.7, "log10_k": 20.5}
{"reaction": "O=C(O)CCCCl + water (O) = O=C(O)CCCO + hydrogen chloride (Cl)", "reaction_enthalpy_kj_per_mol": 25.1, "gibbs_energy_of_reaction_kj_per_mol": 28.9, "log10_k": -5.1}
{"reaction": "O=C(O)CCCl + methanol (CO) = COC(=O)CCCl + water (O)", "reaction_enthalpy_kj_per_mol": -21.0, "gibbs_energy_of_reaction_kj_per_mol": -16.1, "log10_k": 2.8}
{"reaction": "O=C(O)CCCl = acrylic acid (C=CC(=O)O) + hydrogen chloride (Cl)", "reaction_enthalpy_kj_per_mol": 58.8, "gibbs_energy_of_reaction_kj_per_mol": 17.2, "log10_k": -3.0}
{"reaction": "O=C(O)CCF = CCF + carbon dioxide (O=C=O)", "reaction_enthalpy_kj_per_mol": -34.2, "gibbs_energy_of_reaction_kj_per_mol": -76.2, "log10_k": 13.4}
{"reaction": "O=C(O)CCF + chlorine (ClCl) = O=C(O)CC(F)Cl + hydrogen chloride (Cl)", "reaction_enthalpy_kj_per_mol": -126.1, "gibbs_energy_of_reaction_kj_per_mol": -122.5, "log10_k": 21.5}
{"reaction": "O=C(O)CCN[N+](=O)[O-] + methylamine (CN) = CNC(=O)CCN[N+](=O)[O-] + water (O)", "reaction_enthalpy_kj_per_mol": -36.7, "gibbs_energy_of_reaction_kj_per_mol": -33.7, "log10_k": 5.9}
{"reaction": "O=C(O)CCN[N+](=O)[O-] + methane (C) = propionic acid (CCC(=O)O) + CN[N+](=O)[O-]", "reaction_enthalpy_kj_per_mol": 19.2, "gibbs_energy_of_reaction_kj_per_mol": 8.1, "log10_k": -1.4}
{"reaction": "O=CCCC1CO1 + hydrogen cyanide (C#N) = N#CC(O)CCC1CO1", "reaction_enthalpy_kj_per_mol": -62.6, "gibbs_energy_of_reaction_kj_per_mol": -13.3, "log10_k": 2.3}
{"reaction": "O=CCCC1CO1 + methanol (CO) = COC(O)CCC1CO1", "reaction_enthalpy_kj_per_mol": -48.4, "gibbs_energy_of_reaction_kj_per_mol": 5.5, "log10_k": -1.0}
{"reaction": "O=CCCC=O + methane (C) = formaldehyde (C=O) + CCCC=O", "reaction_enthalpy_kj_per_mol": 48.6, "gibbs_energy_of_reaction_kj_per_mol": 41.4, "log10_k": -7.3}
{"reaction": "O=CCCC=O + methane (C) = acetaldehyde (CC=O) + propanal (CCC=O)", "reaction_enthalpy_kj_per_mol": 12.7, "gibbs_energy_of_reaction_kj_per_mol": 2.0, "log10_k": -0.3}
{"reaction": "O=CCCCC(=O)O + hydrogen peroxide (OO) = O=C(O)CCCC(=O)O + water (O)", "reaction_enthalpy_kj_per_mol": -371.2, "gibbs_energy_of_reaction_kj_per_mol": -363.9, "log10_k": 63.8}
{"reaction": "O=CCCCC(=O)O + methane (C) = acetic acid (CC(=O)O) + CCCC=O", "reaction_enthalpy_kj_per_mol": 13.9, "gibbs_energy_of_reaction_kj_per_mol": 1.5, "log10_k": -0.3}
{"reaction": "O=CCCCCO + methylamine (CN) = CN=CCCCCO + water (O)", "reaction_enthalpy_kj_per_mol": -18.9, "gibbs_energy_of_reaction_kj_per_mol": -14.7, "log10_k": 2.6}
{"reaction": "O=CCCCCO = C=CCCC=O + water (O)", "reaction_enthalpy_kj_per_mol": 35.2, "gibbs_energy_of_reaction_kj_per_mol": -11.5, "log10_k": 2.0}